# Conformers (computed, isolated molecules, atoms numbered as in the SMILES, hydrogens last, machine-learned potential, ±0.004 eV)

## CC(=O)[C@@]1(NC(=O)c2nnn[nH]2)CO[C@H](S)[C@@](F)(S(C)(=O)=O)C1

| conformer | shape | relative energy (eV) |
| --- | --- | --- |
| 1 | C1-C2-C4-N5 34°; C2-C4-N5-C6 58°; C4-N5-C6-O7 -10°; N5-C6-C8-N9 -2°; O14-C15-S16-H32 -62°; C2 on C4 equatorial; N5 on C4 axial; S16 on C15 equatorial; F18 on C17 axial; S19 on C17 equatorial | 0.000 |
| 2 | C1-C2-C4-N5 -155°; C2-C4-N5-C6 59°; C4-N5-C6-O7 9°; N5-C6-C8-N9 0°; O14-C15-S16-H32 70° | 0.135 |
| 3 | C1-C2-C4-N5 38°; C2-C4-N5-C6 59°; C4-N5-C6-O7 -6°; N5-C6-C8-N9 -2°; O14-C15-S16-H32 -87° | 0.189 |
| 4 | C1-C2-C4-N5 29°; C2-C4-N5-C6 60°; C4-N5-C6-O7 -10°; N5-C6-C8-N9 1°; O14-C15-S16-H32 -78°; C2 on C4 equatorial; N5 on C4 axial; S16 on C15 equatorial; F18 on C17 axial; S19 on C17 equatorial | 0.193 |
| 5 | C1-C2-C4-N5 -109°; C2-C4-N5-C6 66°; C4-N5-C6-O7 7°; N5-C6-C8-N9 2°; O14-C15-S16-H32 -89°; C2 on C4 axial; N5 on C4 equatorial; S16 on C15 axial; F18 on C17 equatorial; S19 on C17 axial | 0.235 |

## CC(=O)[C@@]1(NC(=O)c2nnn[nH]2)CO[C@H](S)[C@](F)(S(C)(=O)=O)C1

| conformer | shape | relative energy (eV) |
| --- | --- | --- |
| 1 | C1-C2-C4-N5 -31°; C2-C4-N5-C6 -57°; C4-N5-C6-O7 12°; N5-C6-C8-N9 -138°; O14-C15-S16-H32 116°; C2 on C4 equatorial; N5 on C4 axial; S16 on C15 equatorial; F18 on C17 equatorial; S19 on C17 axial; hydrogen bond N12-H···O21 1.98 Å | 0.000 |
| 2 | C1-C2-C4-N5 11°; C2-C4-N5-C6 72°; C4-N5-C6-O7 -12°; N5-C6-C8-N9 139°; O14-C15-S16-H32 116°; C2 on C4 equatorial; N5 on C4 axial; S16 on C15 equatorial; F18 on C17 equatorial; S19 on C17 axial; hydrogen bond N5-H···O22 2.06 Å; hydrogen bond N12-H···O21 1.95 Å | 0.017 |
| 3 | C1-C2-C4-N5 129°; C2-C4-N5-C6 -55°; C4-N5-C6-O7 6°; N5-C6-C8-N9 -1°; O14-C15-S16-H32 -76° | 0.069 |
| 4 | C1-C2-C4-N5 48°; C2-C4-N5-C6 52°; C4-N5-C6-O7 -2°; N5-C6-C8-N9 0°; O14-C15-S16-H32 -128°; C2 on C4 axial; N5 on C4 equatorial; S16 on C15 axial; F18 on C17 axial; S19 on C17 equatorial | 0.085 |
| 5 | C1-C2-C4-N5 -45°; C2-C4-N5-C6 -54°; C4-N5-C6-O7 4°; N5-C6-C8-N9 -1°; O14-C15-S16-H32 67°; C2 on C4 axial; N5 on C4 equatorial; S16 on C15 axial; F18 on C17 axial; S19 on C17 equatorial | 0.090 |